# Calculated conformers (gas phase, atoms numbered as in the SMILES, hydrogens last, ±0.4 kJ/mol)

## C[C@H](CCF)OC(=O)CBr

conformer,shape,ΔE (kJ/mol)
1,C1-C2-C3-C4 176°; C2-C3-C4-F5 -64°; C1-C2-O6-C7 -85°; C2-O6-C7-O8 4°; O6-C7-C9-Br10 69°,0.00
2,C1-C2-C3-C4 179°; C2-C3-C4-F5 -61°; C1-C2-O6-C7 -79°; C2-O6-C7-O8 -3°; O6-C7-C9-Br10 -76°,0.96
3,C1-C2-C3-C4 -180°; C2-C3-C4-F5 74°; C1-C2-O6-C7 -143°; C2-O6-C7-O8 2°; O6-C7-C9-Br10 -77°,4.19
4,C1-C2-C3-C4 177°; C2-C3-C4-F5 -177°; C1-C2-O6-C7 -80°; C2-O6-C7-O8 -5°; O6-C7-C9-Br10 -80°,4.49
5,C1-C2-C3-C4 177°; C2-C3-C4-F5 -61°; C1-C2-O6-C7 -81°; C2-O6-C7-O8 0°; O6-C7-C9-Br10 -177°,4.85

## C#C[C@H](C#N)CCCl

conformer,shape,ΔE (kJ/mol)
1,C2-C3-C6-C7 -177°; C3-C6-C7-Cl8 63°,0.00
2,C2-C3-C6-C7 -60°; C3-C6-C7-Cl8 -63°,0.12
3,C2-C3-C6-C7 62°; C3-C6-C7-Cl8 -179°,4.55
4,C2-C3-C6-C7 -177°; C3-C6-C7-Cl8 179°,6.51
5,C2-C3-C6-C7 -62°; C3-C6-C7-Cl8 -180°,6.72